## Computed bond lengths and angles (isolated molecules, atoms numbered as in the SMILES, hydrogens last)

### Cc1ccc([C@@H]2CCC=C2CO)cc1

bond: length (Å)
C1-C2: 1.503
C2:C3: 1.396
C3:C4: 1.388
C4:C5: 1.397
C5-C6: 1.507
C6-C7: 1.543
C7-C8: 1.538
C8-C9: 1.505
C9=C10: 1.335
C10-C11: 1.495
C11-O12: 1.423
C5:C13: 1.393
C13:C14: 1.393
C14:C2: 1.392
C10-C6: 1.518

angle: value (degrees)
C1-C2-C3: 120.9
C1-C2-C14: 121.1
C3-C2-C14: 118.0
C2-C3-C4: 121.1
C3-C4-C5: 120.9
C4-C5-C6: 120.8
C4-C5-C13: 118.0
C6-C5-C13: 121.2
C5-C6-C7: 114.7
C5-C6-C10: 114.2
C7-C6-C10: 102.2
C6-C7-C8: 105.4
C7-C8-C9: 102.6
C8-C9-C10: 112.1

### Cc1ccc([C@@H]2CCC=C2P(C)C)cc1

bond: length (Å)
C1-C2: 1.503
C2:C3: 1.396
C3:C4: 1.389
C4:C5: 1.396
C5-C6: 1.513
C6-C7: 1.549
C7-C8: 1.537
C8-C9: 1.505
C9=C10: 1.341
C10-P11: 1.811
P11-C12: 1.834
P11-C13: 1.841
C5:C14: 1.392
C14:C15: 1.392
C15:C2: 1.392
C10-C6: 1.522

angle: value (degrees)
C1-C2-C3: 120.9
C1-C2-C15: 121.2
C3-C2-C15: 117.9
C2-C3-C4: 121.2
C3-C4-C5: 120.9
C4-C5-C6: 121.3
C4-C5-C14: 118.0
C6-C5-C14: 120.6
C5-C6-C7: 112.9
C5-C6-C10: 112.6
C7-C6-C10: 102.7
C6-C7-C8: 105.7
C7-C8-C9: 102.7
C8-C9-C10: 112.7